## Reaction enthalpies from bond strengths, computed (gas phase, 298.15 K, bond dissociation enthalpies in kcal/mol, ±0.5 kcal/mol)

O=C(O)C1CN(Cl)CCO1 + Cl -> ClC1CN(Cl)CCO1 + O=CO; broken C-C in O=C(O)C1CN(Cl)CCO1 88.1, Cl-H in Cl 103.0; formed C-Cl in ClC1CN(Cl)CCO1 83.4, C-H in O=CO 98.4; ΔH 191.1 - 181.8 = 9.3 kcal/mol